Calculated geometry (gas phase, Å, at the energy minimum)

13
C5H6N2
C -0.178 1.292 0.210
H 1.486 -0.701 0.495
H -0.529 -2.649 -0.817
N -1.088 2.181 0.007
H 0.540 -3.079 0.526
C 0.559 -1.008 0.022
C -0.822 3.438 0.402
H -1.331 -0.320 -0.655
C -0.386 -0.079 -0.185
H 0.772 1.545 0.684
C 0.432 -2.443 -0.353
H 1.223 -2.727 -1.048
N -0.680 4.549 0.712

Structure: C/C=C/C=N/C#N

24
C10H11BrOS
O -1.572 1.133 1.584
H -1.080 0.263 -0.884
C -3.343 2.621 1.579
C 2.715 -0.746 -1.855
H 0.359 1.323 0.866
H -3.622 3.622 1.283
C 3.105 -2.015 -1.439
C -0.626 -0.345 -0.102
H -1.336 -1.123 0.177
H 0.011 -0.052 1.945
H -3.355 2.492 2.657
H 2.572 -3.737 -0.275
C -2.013 2.241 1.004
H 3.355 -0.171 -2.510
C -0.353 0.536 1.106
H 4.046 -2.429 -1.770
C 1.062 -2.216 -0.177
H 1.197 0.771 -1.757
C 1.502 -0.216 -1.432
Br -4.707 1.425 0.874
H 0.417 -2.793 0.473
C 0.661 -0.948 -0.592
C 2.276 -2.750 -0.599
S -1.270 3.114 -0.155

Structure: S=C(CBr)OCCc1ccccc1

33
C15H15F3
H -0.764 5.027 0.890
C -1.218 1.105 -0.241
C -0.050 -1.742 0.211
H -1.946 0.695 1.773
H -1.012 0.570 -1.157
C -0.582 2.483 -0.134
C -1.364 0.270 0.964
C -0.154 4.414 1.538
C -2.055 2.353 -0.370
H -2.437 2.606 -1.347
C 0.572 -3.902 -0.706
H -2.726 2.570 0.449
C 2.389 -4.122 -2.406
F 3.459 -4.598 -1.749
H -1.155 -1.486 2.056
C -0.197 -3.133 0.153
F 1.734 -5.184 -2.891
H 2.449 -1.437 -2.077
H 1.088 -0.080 -0.536
F 2.855 -3.430 -3.451
C 1.519 -3.286 -1.518
H 0.689 4.917 1.987
C -0.007 2.967 1.155
H -1.931 3.288 2.236
H -0.935 -3.611 0.784
C -0.858 3.349 2.331
C -0.886 -0.972 1.142
H 0.438 -4.973 -0.749
C 0.923 -1.146 -0.598
H -0.478 3.113 3.314
H 0.943 2.513 1.410
H -0.005 2.770 -1.005
C 1.701 -1.910 -1.458

Structure: FC(F)(F)c1ccc(/C=C\[C@H]2C[C@H]2C2CC2)cc1

33
C15H15F3
H 0.219 3.451 -1.509
C -2.728 -2.534 1.172
H 2.932 -1.270 1.261
F -4.987 -0.465 -0.694
C -0.906 -1.041 -0.306
H 1.303 -2.943 1.422
H -0.202 -0.485 -0.908
H 3.686 1.046 1.408
H -1.025 -3.255 2.249
C -2.261 -0.963 -0.595
H 1.078 3.390 0.090
C 2.780 1.419 0.951
H 2.468 2.393 1.297
C 2.436 3.343 -1.669
C 1.868 1.970 -1.436
H 1.456 1.482 -2.311
C -0.440 -1.853 0.734
H -2.609 -0.332 -1.401
H 2.439 3.736 -2.673
C -4.630 -1.654 -0.194
H -3.437 -3.113 1.746
C 1.701 0.410 0.642
C 1.914 -1.000 1.001
C 0.987 -1.969 1.066
C -3.173 -1.702 0.150
C 2.519 1.038 -0.471
H 0.687 0.780 0.715
F -5.406 -1.889 0.870
C -1.372 -2.609 1.453
H 3.282 3.625 -1.060
F -4.953 -2.573 -1.118
C 1.114 3.182 -0.969
H 3.259 0.383 -0.913

Structure: FC(F)(F)c1ccc(/C=C\[C@H]2C[C@@H]2C2CC2)cc1